## Conformers, calculated (isolated molecules, atoms numbered as in the SMILES, hydrogens last, ±0.4 kJ/mol)

### COC(=O)c1cccnc1NC(C)=O

conformer: shape | energy above the lowest (kJ/mol)
- 1: C1-O2-C3-O4 1°; O2-C3-C5-C6 3°; N9-C10-N11-C12 -3°; C10-N11-C12-C13 -1°; hydrogen bond N11-H···O4 1.87 Å | 0.00
- 2: C1-O2-C3-O4 0°; O2-C3-C5-C6 180°; N9-C10-N11-C12 -1°; C10-N11-C12-C13 0° | 8.01
- 3: C1-O2-C3-O4 -9°; O2-C3-C5-C6 140°; N9-C10-N11-C12 138°; C10-N11-C12-C13 -171° | 11.04
- 4: C1-O2-C3-O4 0°; O2-C3-C5-C6 0°; N9-C10-N11-C12 -2°; C10-N11-C12-C13 -179°; hydrogen bond N11-H···O4 1.84 Å | 12.68

### COC(=O)c1cccnc1OC

- 1: C1-O2-C3-O4 0°; O2-C3-C5-C6 166°; N9-C10-O11-C12 0° | 0.00
- 2: C1-O2-C3-O4 1°; O2-C3-C5-C6 21°; N9-C10-O11-C12 1° | 2.26

### COC(=O)c1cccnc1OC(C)=O

- 1: C1-O2-C3-O4 1°; O2-C3-C5-C6 -7°; N9-C10-O11-C12 114°; C10-O11-C12-C13 172° | 0.00
- 2: C1-O2-C3-O4 -1°; O2-C3-C5-C6 13°; N9-C10-O11-C12 -117°; C10-O11-C12-C13 -172° | 0.01
- 3: C1-O2-C3-O4 -3°; O2-C3-C5-C6 165°; N9-C10-O11-C12 113°; C10-O11-C12-C13 176° | 2.77
- 4: C1-O2-C3-O4 -2°; O2-C3-C5-C6 167°; N9-C10-O11-C12 112°; C10-O11-C12-C13 177° | 2.78
- 5: C1-O2-C3-O4 4°; O2-C3-C5-C6 -149°; N9-C10-O11-C12 84°; C10-O11-C12-C13 -3° | 17.92

### COC(=O)c1cccnc1S

- 1: C1-O2-C3-O4 0°; O2-C3-C5-C6 -1°; N9-C10-S11-H18 1° | 0.00
- 2: C1-O2-C3-O4 0°; O2-C3-C5-C6 0°; N9-C10-S11-H18 180° | 2.79
- 3: C1-O2-C3-O4 0°; O2-C3-C5-C6 164°; N9-C10-S11-H18 -177° | 13.78

### COC(=O)c1cccnc1SC

- 1: C1-O2-C3-O4 0°; O2-C3-C5-C6 1°; N9-C10-S11-C12 -1° | 0.00
- 2: C1-O2-C3-O4 0°; O2-C3-C5-C6 180°; N9-C10-S11-C12 1° | 2.35

### COC(=O)c1ncccc1C(C)(C)C

- 1: C1-O2-C3-O4 1°; O2-C3-C5-N6 69°; C9-C10-C11-C12 -16° | 0.00
- 2: C1-O2-C3-O4 0°; O2-C3-C5-N6 104°; C9-C10-C11-C12 22° | 5.44
- 3: C1-O2-C3-O4 -178°; O2-C3-C5-N6 69°; C9-C10-C11-C12 -17° | 19.17